**Conformers of CNc1ccnc(/C(S)=N/O)c1OC(=O)c1ccc(C(F)F)nn1, computed (gas phase, atoms numbered as in the SMILES, hydrogens last, from a machine-learned potential, ±0.4 kJ/mol)**

| conformer | shape | relative energy (kJ/mol) |
| --- | --- | --- |
| 1 | C1-N2-C3-C4 -11°; N6-C7-C8-S9 0°; C7-C8-S9-H31 -1°; C8-N10-O11-H32 177°; C7-C12-O13-C14 -76° | 0.0 |
| 2 | C1-N2-C3-C4 10°; N6-C7-C8-S9 8°; C7-C8-S9-H31 -2°; C8-N10-O11-H32 -175°; C7-C12-O13-C14 72° | 0.1 |
| 3 | C1-N2-C3-C4 -12°; N6-C7-C8-S9 -2°; C7-C8-S9-H31 -180°; C8-N10-O11-H32 177°; C7-C12-O13-C14 -75° | 4.1 |
| 4 | C1-N2-C3-C4 13°; N6-C7-C8-S9 18°; C7-C8-S9-H31 -6°; C8-N10-O11-H32 -173°; C7-C12-O13-C14 -88° | 5.8 |
| 5 | C1-N2-C3-C4 9°; N6-C7-C8-S9 -8°; C7-C8-S9-H31 -178°; C8-N10-O11-H32 175°; C7-C12-O13-C14 80° | 10.7 |